# Isomers of C14H15N3OS, computed (isolated molecules, 298.15 K, ±0.3 kcal/mol)

| isomer | relative enthalpy (kcal/mol) |
| --- | --- |
| CSc1cc(CO)c(/C=C/Cc2ccnnc2)cn1 | 2.9 |
| CSc1cc(CO)c(/C=C\Cc2ccnnc2)cn1 | 0.0 |